Bond dissociation enthalpy by substituent (calculated, isolated molecules, 298.15 K, ±2 kJ/mol)

{"substituent": "hydroxy", "molecule": "OCc1cccc(Br)c1", "product": "O[CH]c1cccc(Br)c1 + [H]", "bond_dissociation_enthalpy_kj_per_mol": 347}
{"substituent": "4-(trifluoromethyl)phenyl", "molecule": "FC(F)(F)c1ccc(Cc2cccc(Br)c2)cc1", "product": "FC(F)(F)c1ccc([CH]c2cccc(Br)c2)cc1 + [H]", "bond_dissociation_enthalpy_kj_per_mol": 349}
{"substituent": "dimethylamino", "molecule": "CN(C)Cc1cccc(Br)c1", "product": "CN(C)[CH]c1cccc(Br)c1 + [H]", "bond_dissociation_enthalpy_kj_per_mol": 352}
{"substituent": "acetyl", "molecule": "CC(=O)Cc1cccc(Br)c1", "product": "CC(=O)[CH]c1cccc(Br)c1 + [H]", "bond_dissociation_enthalpy_kj_per_mol": 352}
{"substituent": "ethyl", "molecule": "CCCc1cccc(Br)c1", "product": "CC[CH]c1cccc(Br)c1 + [H]", "bond_dissociation_enthalpy_kj_per_mol": 369}
{"substituent": "chloromethyl", "molecule": "ClCCc1cccc(Br)c1", "product": "ClC[CH]c1cccc(Br)c1 + [H]", "bond_dissociation_enthalpy_kj_per_mol": 370}
{"substituent": "carboxymethyl", "molecule": "O=C(O)CCc1cccc(Br)c1", "product": "O=C(O)C[CH]c1cccc(Br)c1 + [H]", "bond_dissociation_enthalpy_kj_per_mol": 371}
{"substituent": "2-hydroxyethyl", "molecule": "OCCCc1cccc(Br)c1", "product": "OCC[CH]c1cccc(Br)c1 + [H]", "bond_dissociation_enthalpy_kj_per_mol": 372}
{"substituent": "methoxymethyl", "molecule": "COCCc1cccc(Br)c1", "product": "COC[CH]c1cccc(Br)c1 + [H]", "bond_dissociation_enthalpy_kj_per_mol": 373}
{"substituent": "H", "molecule": "Cc1cccc(Br)c1", "product": "[CH2]c1cccc(Br)c1 + [H]", "bond_dissociation_enthalpy_kj_per_mol": 376}
{"substituent": "propargyl", "molecule": "C#CCCc1cccc(Br)c1", "product": "C#CC[CH]c1cccc(Br)c1 + [H]", "bond_dissociation_enthalpy_kj_per_mol": 376}
{"substituent": "aminomethyl", "molecule": "NCCc1cccc(Br)c1", "product": "NC[CH]c1cccc(Br)c1 + [H]", "bond_dissociation_enthalpy_kj_per_mol": 377}